Reaction enthalpies from bond strengths (calculated, gas phase, 298.15 K, bond dissociation enthalpies in kJ/mol, from a machine-learned potential, ±2 kJ/mol)

CC(=O)Nc1ccc(N(C)C)cc1 + hydrogen bromide, Br -> CN(C)c1ccc(Br)cc1 + acetamide, CC(N)=O: ΔH 8.9 kJ/mol
  broken: C-N in CC(=O)Nc1ccc(N(C)C)cc1 459.9, Br-H in hydrogen bromide, Br 364.7
  formed: C-Br in CN(C)c1ccc(Br)cc1 348.8, N-H in acetamide, CC(N)=O 466.9